Bond strengths of Cc1ccc(CC=S)cc1, calculated (isolated molecules, 298.15 K, ±2 kJ/mol)

{"bond": "C-C", "radicals_formed": "methyl radical, [CH3] + S=CCc1cc[c]cc1", "bond_dissociation_enthalpy_kj_per_mol": 433.1}
{"bond": "C-C", "radicals_formed": "Cc1cc[c]cc1 + [CH2]C=S", "bond_dissociation_enthalpy_kj_per_mol": 348.7}
{"bond": "C-C", "radicals_formed": "[CH2]c1ccc(C)cc1 + [CH]=S", "bond_dissociation_enthalpy_kj_per_mol": 304.1}
{"bond": "C-H", "radicals_formed": "[CH2]c1ccc(CC=S)cc1 + hydrogen atom, [H]", "bond_dissociation_enthalpy_kj_per_mol": 374.0}
{"bond": "C-H", "radicals_formed": "Cc1[c]cc(CC=S)cc1 + hydrogen atom, [H]", "bond_dissociation_enthalpy_kj_per_mol": 470.9}
{"bond": "C-H", "radicals_formed": "Cc1c[c]c(CC=S)cc1 + hydrogen atom, [H]", "bond_dissociation_enthalpy_kj_per_mol": 470.7}
{"bond": "C-H", "radicals_formed": "Cc1ccc([CH]C=S)cc1 + hydrogen atom, [H]", "bond_dissociation_enthalpy_kj_per_mol": 305.4}
{"bond": "C-H", "radicals_formed": "Cc1ccc(C[C]=S)cc1 + hydrogen atom, [H]", "bond_dissociation_enthalpy_kj_per_mol": 387.0}